Tautomers (calculated, isolated molecules, 298.15 K, ±1.7 kJ/mol):

{"tautomer_a": "CC(C)c1c[nH]c(=N)[nH]1", "tautomer_b": "CC(C)c1c[nH]c(N)n1", "delta_h_a_to_b_kj_per_mol": -44.3, "delta_g_a_to_b_kj_per_mol": -42.1}
{"tautomer_a": "CC(C)c1cnc(N)[nH]1", "tautomer_b": "CC(C)c1c[nH]c(N)n1", "delta_h_a_to_b_kj_per_mol": -5.7, "delta_g_a_to_b_kj_per_mol": -4.8}